## Conformers, computed (gas phase, atoms numbered as in the SMILES, hydrogens last, ±0.004 eV)

### CC(=O)c1cc2cccnc2cc1/N=C\c1nnon1

conformer: shape | ΔE (eV)
- 1: C1-C2-C4-C5 -28°; C12-C13-N14-C15 -101°; N14-C15-C16-N17 -2° | 0.000
- 2: C1-C2-C4-C5 -29°; C12-C13-N14-C15 -98°; N14-C15-C16-N17 -5° | 0.000
- 3: C1-C2-C4-C5 28°; C12-C13-N14-C15 96°; N14-C15-C16-N17 -178° | 0.020
- 4: C1-C2-C4-C5 -153°; C12-C13-N14-C15 -83°; N14-C15-C16-N17 177° | 0.085

### CCc1nnc(C(=O)N(C)c2c[nH]cc2B(O)OC#N)o1

- 1: C1-C2-C3-N4 -119°; N5-C6-C7-O8 -149°; C6-C7-N9-C10 178°; C7-N9-C11-C12 -117°; C14-C15-B16-O17 175° | 0.000
- 2: C1-C2-C3-N4 -114°; N5-C6-C7-O8 128°; C6-C7-N9-C10 172°; C7-N9-C11-C12 -108°; C14-C15-B16-O17 14° | 0.000
- 3: C1-C2-C3-N4 -119°; N5-C6-C7-O8 -149°; C6-C7-N9-C10 178°; C7-N9-C11-C12 -119°; C14-C15-B16-O17 175° | 0.001
- 4: C1-C2-C3-N4 -117°; N5-C6-C7-O8 -148°; C6-C7-N9-C10 178°; C7-N9-C11-C12 -111°; C14-C15-B16-O17 177° | 0.001
- 5: C1-C2-C3-N4 -119°; N5-C6-C7-O8 -168°; C6-C7-N9-C10 -8°; C7-N9-C11-C12 -109°; C14-C15-B16-O17 -176° | 0.102

### COC(=O)Cc1c(C(N)=O)ncnc1N(O)C(C)=O

- 1: C1-O2-C3-O4 -1°; O2-C3-C5-C6 -162°; C3-C5-C6-C7 -130°; C6-C7-C8-N9 167°; C7-C8-N9-H25 173°; hydrogen bond O16-H···O19 1.81 Å | 0.000
- 2: C1-O2-C3-O4 -3°; O2-C3-C5-C6 -165°; C3-C5-C6-C7 52°; C6-C7-C8-N9 -172°; C7-C8-N9-H25 -4°; hydrogen bond O16-H···N13 1.96 Å | 0.009
- 3: C1-O2-C3-O4 -2°; O2-C3-C5-C6 -165°; C3-C5-C6-C7 -70°; C6-C7-C8-N9 159°; C7-C8-N9-H25 175°; hydrogen bond O16-H···N13 1.97 Å | 0.024
- 4: C1-O2-C3-O4 -1°; O2-C3-C5-C6 -180°; C3-C5-C6-C7 76°; C6-C7-C8-N9 -177°; C7-C8-N9-H25 -1°; hydrogen bond O16-H···O19 1.83 Å | 0.040
- 5: C1-O2-C3-O4 -1°; O2-C3-C5-C6 4°; C3-C5-C6-C7 -84°; C6-C7-C8-N9 -173°; C7-C8-N9-H25 -5°; hydrogen bond O16-H···O19 1.83 Å | 0.071